Bond dissociation enthalpy by substituent, computed (gas phase, 298.15 K, ±2 kJ/mol)

substituent,molecule,product,bond dissociation enthalpy (kJ/mol)
acetamido,CC(=O)NCCc1cccc([N+](=O)[O-])c1,CC(=O)NCCc1[c]c([N+](=O)[O-])ccc1 + [H],479.0
acetoxy,CC(=O)OCCc1cccc([N+](=O)[O-])c1,CC(=O)OCCc1[c]c([N+](=O)[O-])ccc1 + [H],480.2
carbamoyl,NC(=O)CCc1cccc([N+](=O)[O-])c1,NC(=O)CCc1[c]c([N+](=O)[O-])ccc1 + [H],481.0
formyl,O=CCCc1cccc([N+](=O)[O-])c1,O=CCCc1[c]c([N+](=O)[O-])ccc1 + [H],481.0
aminomethyl,NCCCc1cccc([N+](=O)[O-])c1,NCCCc1[c]c([N+](=O)[O-])ccc1 + [H],481.3
methoxycarbonyl,COC(=O)CCc1cccc([N+](=O)[O-])c1,COC(=O)CCc1[c]c([N+](=O)[O-])ccc1 + [H],481.4
carboxy,O=C(O)CCc1cccc([N+](=O)[O-])c1,O=C(O)CCc1[c]c([N+](=O)[O-])ccc1 + [H],481.5
isopropyl,CC(C)CCc1cccc([N+](=O)[O-])c1,CC(C)CCc1[c]c([N+](=O)[O-])ccc1 + [H],481.6
hydroxymethyl,O=[N+]([O-])c1cccc(CCCO)c1,O=[N+]([O-])c1[c]c(CCCO)ccc1 + [H],481.8
methylsulfonyl,CS(=O)(=O)CCc1cccc([N+](=O)[O-])c1,CS(=O)(=O)CCc1[c]c([N+](=O)[O-])ccc1 + [H],481.9
phenyl,O=[N+]([O-])c1cccc(CCc2ccccc2)c1,O=[N+]([O-])c1[c]c(CCc2ccccc2)ccc1 + [H],482.1
vinyl,C=CCCc1cccc([N+](=O)[O-])c1,C=CCCc1[c]c([N+](=O)[O-])ccc1 + [H],482.1
bromo,O=[N+]([O-])c1cccc(CCBr)c1,O=[N+]([O-])c1[c]c(CCBr)ccc1 + [H],482.1
ethynyl,C#CCCc1cccc([N+](=O)[O-])c1,C#CCCc1[c]c([N+](=O)[O-])ccc1 + [H],482.1
fluoro,O=[N+]([O-])c1cccc(CCF)c1,O=[N+]([O-])c1[c]c(CCF)ccc1 + [H],482.1
ethyl,CCCCc1cccc([N+](=O)[O-])c1,CCCCc1[c]c([N+](=O)[O-])ccc1 + [H],482.4
cyano,N#CCCc1cccc([N+](=O)[O-])c1,N#CCCc1[c]c([N+](=O)[O-])ccc1 + [H],482.4
tert-butyl,CC(C)(C)CCc1cccc([N+](=O)[O-])c1,CC(C)(C)CCc1[c]c([N+](=O)[O-])ccc1 + [H],482.4
H,CCc1cccc([N+](=O)[O-])c1,CCc1[c]c([N+](=O)[O-])ccc1 + [H],482.5
trifluoromethyl,O=[N+]([O-])c1cccc(CCC(F)(F)F)c1,O=[N+]([O-])c1[c]c(CCC(F)(F)F)ccc1 + [H],483.4

substituent,molecule,product,bond dissociation enthalpy (kJ/mol)
vinyl,C=CCOc1cccc(C(=O)OC)c1,[CH2]C=C + COC(=O)c1cccc([O])c1,222.3
ethynyl,C#CCOc1cccc(C(=O)OC)c1,C#C[CH2] + COC(=O)c1cccc([O])c1,225.2
cyano,COC(=O)c1cccc(OCC#N)c1,COC(=O)c1cccc([O])c1 + [CH2]C#N,232.6
phenyl,COC(=O)c1cccc(OCc2ccccc2)c1,COC(=O)c1cccc([O])c1 + [CH2]c1ccccc1,233.5
carboxy,COC(=O)c1cccc(OCC(=O)O)c1,COC(=O)c1cccc([O])c1 + [CH2]C(=O)O,254.5
mercapto,COC(=O)c1cccc(OCS)c1,COC(=O)c1cccc([O])c1 + [CH2]S,257.1
dimethylamino,COC(=O)c1cccc(OCN(C)C)c1,COC(=O)c1cccc([O])c1 + [CH2]N(C)C,269.6
acetamido,COC(=O)c1cccc(OCNC(C)=O)c1,COC(=O)c1cccc([O])c1 + [CH2]NC(C)=O,270.0
carbamoyl,COC(=O)c1cccc(OCC(N)=O)c1,COC(=O)c1cccc([O])c1 + [CH2]C(N)=O,270.1
cyclopropyl,COC(=O)c1cccc(OCC2CC2)c1,COC(=O)c1cccc([O])c1 + [CH2]C1CC1,276.8
nitro,COC(=O)c1cccc(OC[N+](=O)[O-])c1,COC(=O)c1cccc([O])c1 + [CH2][N+](=O)[O-],278.1
amino,COC(=O)c1cccc(OCN)c1,COC(=O)c1cccc([O])c1 + [CH2]N,278.5
H,COC(=O)c1cccc(OC)c1,COC(=O)c1cccc([O])c1 + [CH3],278.6
chloro,COC(=O)c1cccc(OCCl)c1,COC(=O)c1cccc([O])c1 + [CH2]Cl,278.6
methyl,CCOc1cccc(C(=O)OC)c1,[CH2]C + COC(=O)c1cccc([O])c1,288.2
aminomethyl,COC(=O)c1cccc(OCCN)c1,COC(=O)c1cccc([O])c1 + [CH2]CN,290.0
isopropyl,COC(=O)c1cccc(OCC(C)C)c1,COC(=O)c1cccc([O])c1 + [CH2]C(C)C,291.2
hydroxymethyl,COC(=O)c1cccc(OCCO)c1,COC(=O)c1cccc([O])c1 + [CH2]CO,292.5
hydroxy,COC(=O)c1cccc(OCO)c1,COC(=O)c1cccc([O])c1 + [CH2]O,296.0
fluoro,COC(=O)c1cccc(OCF)c1,COC(=O)c1cccc([O])c1 + [CH2]F,311.9

substituent,molecule,product,bond dissociation enthalpy (kJ/mol)
H,CSc1ccccc1 (methylthiobenzene),CSc1[c]cccc1 + [H],465.2
tert-butyl,CSc1cccc(C(C)(C)C)c1,CSc1[c]ccc(C(C)(C)C)c1 + [H],467.2
chloromethyl,CSc1cccc(CCl)c1,CSc1[c]ccc(CCl)c1 + [H],470.4
hydroxymethyl,CSc1cccc(CO)c1,CSc1[c]ccc(CO)c1 + [H],471.1
ethynyl,C#Cc1cccc(SC)c1,C#Cc1cc[c]c(SC)c1 + [H],471.3
methylthio,CSc1cccc(SC)c1,CSc1[c]ccc(SC)c1 + [H],472.4
carbamoyl,CSc1cccc(C(N)=O)c1,CSc1[c]ccc(C(N)=O)c1 + [H],472.6
carboxy,CSc1cccc(C(=O)O)c1,CSc1[c]ccc(C(=O)O)c1 + [H],474.5
acetamido,CSc1cccc(NC(C)=O)c1,CSc1[c]ccc(NC(C)=O)c1 + [H],477.2